# Electron affinities of radicals (calculated, gas phase, 298.15 K, from a machine-learned potential, ±0.02 eV)

{"radical": "CSc1cocc1C[NH]", "anion": "CSc1cocc1C[NH-]", "electron_affinity_ev": 1.190}
{"radical": "CSc1cocc1C([O])=O", "anion": "CSc1cocc1C(=O)[O-]", "electron_affinity_ev": 3.785}